**Computed reaction enthalpies from bond strengths (gas phase, 298.15 K, bond dissociation enthalpies in kcal/mol, ±0.5 kcal/mol)**

O=C(O)c1coc(F)n1 + [H][H] -> F + O=C(O)c1cocn1
Broken: F-C in O=C(O)c1coc(F)n1 131.3, H-H in [H][H] 104.1
Formed: F-H in F 136.3, C-H in O=C(O)c1cocn1 120.2
ΔH = 235.4 - 256.5 = -21.1 kcal/mol